# Reaction enthalpies from bond strengths (computed, gas phase, 298.15 K, bond dissociation enthalpies in kJ/mol, ±3 kJ/mol)

CS(=O)(=O)c1cc(C#N)nc(CO)n1 + chloromethane (CCl) -> methane (C) + CS(=O)(=O)c1nc(CO)nc(C#N)c1Cl: ΔH 10.0 kJ/mol
  broken: H-C in CS(=O)(=O)c1cc(C#N)nc(CO)n1 498.1, C-Cl in chloromethane (CCl) 349.7
  formed: H-C in methane (C) 438.0, C-Cl in CS(=O)(=O)c1nc(CO)nc(C#N)c1Cl 399.8